Calculated conformers (isolated molecules, atoms numbered as in the SMILES, hydrogens last, ±0.4 kJ/mol)

**Cc1ccc([C@H](Cc2ccncc2)C(=O)O)cc1**

| conformer | shape | energy above the lowest (kJ/mol) |
| --- | --- | --- |
| 1 | C4-C5-C6-C7 69°; C5-C6-C7-C8 62°; C6-C7-C8-C9 -96°; C5-C6-C14-O15 94°; C6-C14-O16-H31 177° | 0.0 |
| 2 | C4-C5-C6-C7 63°; C5-C6-C7-C8 171°; C6-C7-C8-C9 -86°; C5-C6-C14-O15 89°; C6-C14-O16-H31 177° | 0.6 |
| 3 | C4-C5-C6-C7 -113°; C5-C6-C7-C8 62°; C6-C7-C8-C9 -96°; C5-C6-C14-O15 -100°; C6-C14-O16-H31 -178° | 5.5 |
| 4 | C4-C5-C6-C7 -114°; C5-C6-C7-C8 66°; C6-C7-C8-C9 -88°; C5-C6-C14-O15 -100°; C6-C14-O16-H31 -179° | 5.7 |
| 5 | C4-C5-C6-C7 56°; C5-C6-C7-C8 176°; C6-C7-C8-C9 -78°; C5-C6-C14-O15 -100°; C6-C14-O16-H31 -178° | 7.7 |

**Cc1ccc(C[C@H](C(=O)O)S(C)(=O)=O)cc1**

| conformer | shape | energy above the lowest (kJ/mol) |
| --- | --- | --- |
| 1 | C4-C5-C6-C7 96°; C5-C6-C7-C8 -67°; C6-C7-C8-O9 -51°; C7-C8-O10-H25 179°; C6-C7-S11-C12 56° | 0.0 |
| 2 | C4-C5-C6-C7 -77°; C5-C6-C7-C8 78°; C6-C7-C8-O9 9°; C7-C8-O10-H25 4°; C6-C7-S11-C12 77°; hydrogen bond O10-H···O13 1.81 Å | 1.3 |
| 3 | C4-C5-C6-C7 -84°; C5-C6-C7-C8 -81°; C6-C7-C8-O9 -3°; C7-C8-O10-H25 14°; C6-C7-S11-C12 69°; hydrogen bond O10-H···O13 1.88 Å | 5.4 |
| 4 | C4-C5-C6-C7 -76°; C5-C6-C7-C8 65°; C6-C7-C8-O9 -111°; C7-C8-O10-H25 -180°; C6-C7-S11-C12 80° | 7.6 |
| 5 | C4-C5-C6-C7 -75°; C5-C6-C7-C8 -62°; C6-C7-C8-O9 122°; C7-C8-O10-H25 -180°; C6-C7-S11-C12 51° | 9.7 |

**Cc1ccc(C[C@H](CN)C(=O)O)cc1**

| conformer | shape | energy above the lowest (kJ/mol) |
| --- | --- | --- |
| 1 | C4-C5-C6-C7 -70°; C5-C6-C7-C8 -65°; C6-C7-C8-N9 169°; C7-C8-N9-H25 -74°; C6-C7-C10-O11 -13°; hydrogen bond O12-H···N9 1.78 Å | 0.0 |
| 2 | C4-C5-C6-C7 -104°; C5-C6-C7-C8 59°; C6-C7-C8-N9 -80°; C7-C8-N9-H25 -168°; C6-C7-C10-O11 -67°; hydrogen bond O12-H···N9 1.72 Å | 0.8 |
| 3 | C4-C5-C6-C7 -72°; C5-C6-C7-C8 -63°; C6-C7-C8-N9 178°; C7-C8-N9-H25 78°; C6-C7-C10-O11 107° | 4.2 |
| 4 | C4-C5-C6-C7 82°; C5-C6-C7-C8 -173°; C6-C7-C8-N9 -57°; C7-C8-N9-H25 -51°; C6-C7-C10-O11 43° | 7.1 |
| 5 | C4-C5-C6-C7 -93°; C5-C6-C7-C8 -175°; C6-C7-C8-N9 -52°; C7-C8-N9-H25 -59°; C6-C7-C10-O11 54° | 8.7 |

**Cc1ccc(CCC(=O)O)cc1**

| conformer | shape | energy above the lowest (kJ/mol) |
| --- | --- | --- |
| 1 | C4-C5-C6-C7 -83°; C5-C6-C7-C8 -71°; C6-C7-C8-O9 -27°; C7-C8-O10-H22 178° | 0.0 |
| 2 | C4-C5-C6-C7 -96°; C5-C6-C7-C8 71°; C6-C7-C8-O9 27°; C7-C8-O10-H22 -178° | 0.0 |
| 3 | C4-C5-C6-C7 -90°; C5-C6-C7-C8 -180°; C6-C7-C8-O9 1°; C7-C8-O10-H22 -180° | 1.2 |
| 4 | C4-C5-C6-C7 -100°; C5-C6-C7-C8 61°; C6-C7-C8-O9 -131°; C7-C8-O10-H22 179° | 3.8 |
| 5 | C4-C5-C6-C7 81°; C5-C6-C7-C8 -179°; C6-C7-C8-O9 -108°; C7-C8-O10-H22 -178° | 4.3 |

**N#C[C@H](CB(O)O)C(=O)O**

| conformer | shape | energy above the lowest (kJ/mol) |
| --- | --- | --- |
| 1 | C2-C3-C4-B5 176°; C3-C4-B5-O6 -32°; C4-B5-O6-H14 -179°; C4-B5-O7-H15 -7°; C2-C3-C8-O9 128° | 0.0 |
| 2 | C2-C3-C4-B5 -180°; C3-C4-B5-O6 170°; C4-B5-O6-H14 -2°; C4-B5-O7-H15 -180°; C2-C3-C8-O9 -85° | 9.0 |
| 3 | C2-C3-C4-B5 65°; C3-C4-B5-O6 26°; C4-B5-O6-H14 -180°; C4-B5-O7-H15 5°; C2-C3-C8-O9 61° | 10.5 |
| 4 | C2-C3-C4-B5 64°; C3-C4-B5-O6 -158°; C4-B5-O6-H14 -178°; C4-B5-O7-H15 -179°; C2-C3-C8-O9 -143° | 17.1 |

**N#C[C@H](CCCO)C(=O)O**

| conformer | shape | energy above the lowest (kJ/mol) |
| --- | --- | --- |
| 1 | C2-C3-C4-C5 176°; C3-C4-C5-C6 -63°; C4-C5-C6-O7 71°; C5-C6-O7-H18 174°; C2-C3-C8-O9 106° | 0.0 |
| 2 | C2-C3-C4-C5 -179°; C3-C4-C5-C6 -55°; C4-C5-C6-O7 -51°; C5-C6-O7-H18 -178°; C2-C3-C8-O9 -134° | 1.0 |
| 3 | C2-C3-C4-C5 -43°; C3-C4-C5-C6 -55°; C4-C5-C6-O7 -52°; C5-C6-O7-H18 174°; C2-C3-C8-O9 14° | 1.0 |
| 4 | C2-C3-C4-C5 172°; C3-C4-C5-C6 -176°; C4-C5-C6-O7 63°; C5-C6-O7-H18 -177°; C2-C3-C8-O9 104° | 1.7 |
| 5 | C2-C3-C4-C5 -61°; C3-C4-C5-C6 176°; C4-C5-C6-O7 62°; C5-C6-O7-H18 -180°; C2-C3-C8-O9 -168° | 2.9 |